Computed reaction thermochemistry (gas phase, 298.15 K, ±0.4 to 1.1 kcal/mol)

reaction: reaction enthalpy (kcal/mol) | ΔG (kcal/mol)
CCc1ccccc1C(C)C + chlorine (ClCl) ⇌ CCc1cc(Cl)ccc1C(C)C + hydrogen chloride (Cl): -29.9 | -29.4
C=CC=[O+][O-] + hydrogen ([H][H]) ⇌ CCC=[O+][O-]: -28.4 | -20.3
COc1cccc(S(=O)(=O)NCC(F)(F)F)c1 + nitric acid (O[N+](=O)[O-]) ⇌ COc1cc(S(=O)(=O)NCC(F)(F)F)ccc1[N+](=O)[O-] + water (O): -22.3 | -20.9
CN(C)c1c(OCC=NO)oc(C(F)(F)F)c1C(F)(F)F + chlorine (ClCl) ⇌ CN(C)c1c(OC(Cl)C=NO)oc(C(F)(F)F)c1C(F)(F)F + hydrogen chloride (Cl): -29.4 | -28.6
CC(=O)CCC(C)c1ccccc1 + water (O) ⇌ CC(CCC(C)(O)O)c1ccccc1: -4.1 | 7.9
CCc1ccc(C(=O)O)[nH]1 + nitric acid (O[N+](=O)[O-]) ⇌ CCc1[nH]c(C(=O)O)cc1[N+](=O)[O-] + water (O): -30.7 | -28.9